Computed bonds broken and formed (gas phase, 298.15 K, bond dissociation enthalpies in kcal/mol, ±0.4 kcal/mol)

CN(C)C=C=O + hydrogen chloride, Cl -> CN(C=C=O)CCl + hydrogen, [H][H]: ΔH 10.1 kcal/mol
  broken: C-H in CN(C)C=C=O 93.0, Cl-H in hydrogen chloride, Cl 103.0
  formed: C-Cl in CN(C=C=O)CCl 81.8, H-H in hydrogen, [H][H] 104.1

C=CC(=C)Cl + methane, C -> propene, C=CC + vinyl chloride, C=CCl: ΔH 9.1 kcal/mol
  broken: C-C in C=CC(=C)Cl 114.1, C-H in methane, C 104.7
  formed: C-C in propene, C=CC 101.1, C-H in vinyl chloride, C=CCl 108.6